## Bond lengths and angles, computed (isolated molecules, atoms numbered as in the SMILES, hydrogens last)

### CC[C@@H]1CC[C@@H]2CC[C@@H](C(=O)C/C=N\O)[C@@H]2c2c(C#N)n[nH]c21

| bond | length (Å) |
| --- | --- |
| C1-C2 | 1.522 |
| C2-C3 | 1.536 |
| C3-C4 | 1.533 |
| C4-C5 | 1.528 |
| C5-C6 | 1.531 |
| C6-C7 | 1.530 |
| C7-C8 | 1.540 |
| C8-C9 | 1.542 |
| C9-C10 | 1.516 |
| C10=O11 | 1.209 |
| C10-C12 | 1.532 |
| C12-C13 | 1.494 |
| C13=N14 | 1.277 |
| N14-O15 | 1.407 |
| C9-C16 | 1.559 |
| C16-C17 | 1.492 |
| C17:C18 | 1.417 |
| C18-C19 | 1.426 |
| C19#N20 | 1.158 |
| C18:N21 | 1.334 |
| N21:N22 | 1.335 |
| N22:C23 | 1.357 |
| C23-C3 | 1.494 |
| C16-C6 | 1.538 |
| C23:C17 | 1.384 |

| angle | value (degrees) |
| --- | --- |
| C1-C2-C3 | 113.2 |
| C2-C3-C4 | 114.1 |
| C2-C3-C23 | 111.0 |
| C4-C3-C23 | 111.1 |
| C3-C4-C5 | 116.0 |
| C4-C5-C6 | 116.7 |
| C5-C6-C7 | 109.9 |
| C5-C6-C16 | 115.8 |
| C7-C6-C16 | 100.5 |
| C6-C7-C8 | 104.5 |
| C7-C8-C9 | 106.0 |
| C8-C9-C10 | 113.3 |
| C8-C9-C16 | 104.4 |
| C10-C9-C16 | 111.1 |

### CC[C@@H]1CC[C@@H]2CC[C@H](C(=O)C/C=N/O)[C@@H]2c2c(C#N)n[nH]c21

| bond | length (Å) |
| --- | --- |
| C1-C2 | 1.522 |
| C2-C3 | 1.528 |
| C3-C4 | 1.538 |
| C4-C5 | 1.529 |
| C5-C6 | 1.529 |
| C6-C7 | 1.542 |
| C7-C8 | 1.525 |
| C8-C9 | 1.540 |
| C9-C10 | 1.515 |
| C10=O11 | 1.210 |
| C10-C12 | 1.523 |
| C12-C13 | 1.496 |
| C13=N14 | 1.272 |
| N14-O15 | 1.403 |
| C9-C16 | 1.540 |
| C16-C17 | 1.498 |
| C17:C18 | 1.414 |
| C18-C19 | 1.426 |
| C19#N20 | 1.159 |
| C18:N21 | 1.337 |
| N21:N22 | 1.334 |
| N22:C23 | 1.356 |
| C23-C3 | 1.496 |
| C16-C6 | 1.570 |
| C23:C17 | 1.381 |

| angle | value (degrees) |
| --- | --- |
| C1-C2-C3 | 113.1 |
| C2-C3-C4 | 112.1 |
| C2-C3-C23 | 112.2 |
| C4-C3-C23 | 111.1 |
| C3-C4-C5 | 115.1 |
| C4-C5-C6 | 115.0 |
| C5-C6-C7 | 111.8 |
| C5-C6-C16 | 115.3 |
| C7-C6-C16 | 104.3 |
| C6-C7-C8 | 105.9 |
| C7-C8-C9 | 102.5 |
| C8-C9-C10 | 108.5 |
| C8-C9-C16 | 101.7 |
| C10-C9-C16 | 115.2 |